# Reaction enthalpies from bond strengths, calculated (isolated molecules, 298.15 K, bond dissociation enthalpies in kJ/mol, from a machine-learned potential, ±2 kJ/mol)

C=CCC=NCCC(=O)O + hydrogen bromide, Br → O=C(O)Br + C=CCC=NCC; broken C-C in C=CCC=NCCC(=O)O 395, Br-H in hydrogen bromide, Br 365; formed C-Br in O=C(O)Br 288, C-H in C=CCC=NCC 428; ΔH 760 - 716 = 44 kJ/mol